# Bond lengths and angles, computed (isolated molecules, atoms numbered as in the SMILES, hydrogens last)

## COC(=O)C[P@@H]c1ccc(N)cc1

bond     length (Å)
C1-O2    1.432
O2-C3    1.342
C3=O4    1.207
C3-C5    1.496
C5-P6    1.866
P6-C7    1.818
C7:C8    1.399
C8:C9    1.387
C9:C10   1.397
C10-N11  1.393
C10:C12  1.397
C12:C13  1.387
C13:C7   1.398

angle        value (degrees)
C1-O2-C3     114.4
O2-C3-O4     123.5
O2-C3-C5     111.4
O4-C3-C5     125.1
C3-C5-P6     112.1
C5-P6-C7     101.1
P6-C7-C8     123.3
P6-C7-C13    118.8
C8-C7-C13    117.9
C7-C8-C9     121.1
C8-C9-C10    120.5
C9-C10-N11   120.6
C9-C10-C12   118.8
N11-C10-C12  120.6

## CC(C)C[C@@H](F)C(F)F

bond   length (Å)
C1-C2  1.524
C2-C3  1.523
C2-C4  1.528
C4-C5  1.508
C5-F6  1.389
C5-C7  1.515
C7-F8  1.358
C7-F9  1.353

angle     value (degrees)
C1-C2-C3  110.3
C1-C2-C4  112.2
C3-C2-C4  109.3
C2-C4-C5  113.8
C4-C5-F6  110.1
C4-C5-C7  113.6
F6-C5-C7  106.4
C5-C7-F8  108.7
C5-C7-F9  111.1
F8-C7-F9  107.5